Effects of one substituent (calculated, gas phase, 298.15 K, from a machine-learned potential, ±0.5 kcal/mol):

Deprotonation enthalpy

substituent: molecule, product, deprotonation enthalpy (kcal/mol)
difluoromethyl: COC(=O)CC(F)F, COC(=O)[CH-]C(F)F, 353.9
benzyl: COC(=O)CCc1ccccc1, COC(=O)[CH-]Cc1ccccc1, 366.9
2-oxopropyl: COC(=O)CCC(C)=O, COC(=O)[CH-]CC(C)=O, 362.6
aminomethyl: COC(=O)CCN, COC(=O)[CH-]CN, 368.5
silyl: COC(=O)C[SiH3], COC(=O)[CH-][SiH3], 356.9
tert-butyl: COC(=O)CC(C)(C)C, COC(=O)[CH-]C(C)(C)C, 369.9
bromo: COC(=O)CBr, COC(=O)[CH-]Br, 361.2
4-methoxyphenyl: COC(=O)Cc1ccc(OC)cc1, COC(=O)[CH-]c1ccc(OC)cc1, 355.0

Proton affinity

substituent: molecule, product, proton affinity (kcal/mol)
carboxy: O=C(O)c1cnc(-c2ccccc2)cn1, O=C(O)c1c[nH+]c(-c2ccccc2)cn1, 212.4
H: c1ccc(-c2cnccn2)cc1, c1ccc(-c2cncc[nH+]2)cc1, 217.7
aminomethyl: NCc1cnc(-c2ccccc2)cn1, NCc1c[nH+]c(-c2ccccc2)cn1, 224.1
methoxycarbonyl: COC(=O)c1cnc(-c2ccccc2)cn1, COC(=O)c1c[nH+]c(-c2ccccc2)cn1, 217.1
vinyl: C=Cc1cnc(-c2ccccc2)cn1, C=Cc1c[nH+]c(-c2ccccc2)cn1, 220.7
mercapto: Sc1cnc(-c2ccccc2)cn1, Sc1c[nH+]c(-c2ccccc2)cn1, 217.6
methoxy: COc1cnc(-c2ccccc2)cn1, COc1c[nH+]c(-c2ccccc2)cn1, 220.9
amino: Nc1cnc(-c2ccccc2)cn1, Nc1c[nH+]c(-c2ccccc2)cn1, 223.6